# Computed vibrations (isolated molecules, harmonic)

## O=CC[C@H](CO)CB(O)O, C5H11BO4

Vibrational wavenumbers, cm⁻¹: 48, 56, 67, 109, 130, 147, 210, 255, 296, 361, 393, 414, 461, 487, 509, 521, 574, 622, 790, 805, 840, 904, 954, 1005, 1023, 1040, 1065, 1088, 1097, 1137, 1162, 1198, 1230, 1293, 1297, 1352, 1383, 1392, 1409, 1422, 1425, 1434, 1456, 1473, 1514, 1782, 2902, 3008, 3014, 3018, 3031, 3054, 3083, 3100, 3816, 3852, 3902
Zero-point energy: 107.8 kcal/mol
Entropy at 298.15 K (vibrations below 60 cm^-1 counted as 60): 446.2 J/(mol K)
Rotational constants (GHz): 2.765, 0.621, 0.580

## O=CC[C@H](CO)CCF, C6H11FO2

Vibrational wavenumbers, cm⁻¹: 85, 108, 125, 147, 178, 216, 257, 285, 336, 354, 466, 602, 685, 702, 753, 842, 851, 874, 962, 989, 1018, 1050, 1055, 1094, 1145, 1165, 1235, 1245, 1255, 1296, 1355, 1369, 1394, 1409, 1414, 1428, 1434, 1452, 1469, 1478, 1512, 1530, 1773, 2966, 2990, 3004, 3017, 3039, 3079, 3079, 3082, 3087, 3161, 3707
Zero-point energy: 106.7 kcal/mol
Entropy at 298.15 K (vibrations below 60 cm^-1 counted as 60): 400.7 J/(mol K)
Rotational constants (GHz): 1.845, 1.513, 1.225